Conformers, calculated (isolated molecules, atoms numbered as in the SMILES, hydrogens last, ±0.4 kJ/mol)

**CCc1cccc(/C=C/CC(F)(F)F)c1**

conformer: shape, relative energy (kJ/mol)
- 1: C1-C2-C3-C4 81°; C6-C7-C8-C9 170°; C8-C9-C10-C11 -119°; C9-C10-C11-F12 -179°, 0.00
- 2: C1-C2-C3-C4 -86°; C6-C7-C8-C9 171°; C8-C9-C10-C11 118°; C9-C10-C11-F12 178°, 0.03
- 3: C1-C2-C3-C4 94°; C6-C7-C8-C9 6°; C8-C9-C10-C11 117°; C9-C10-C11-F12 178°, 0.14
- 4: C1-C2-C3-C4 82°; C6-C7-C8-C9 169°; C8-C9-C10-C11 118°; C9-C10-C11-F12 -62°, 0.17
- 5: C1-C2-C3-C4 -94°; C6-C7-C8-C9 13°; C8-C9-C10-C11 118°; C9-C10-C11-F12 178°, 0.19

**CCc1cccc(/C=C\CC2CC2)c1**

- 1: C1-C2-C3-C4 -93°; C6-C7-C8-C9 142°; C8-C9-C10-C11 109°; C9-C10-C11-C12 154°, 0.00
- 2: C1-C2-C3-C4 93°; C6-C7-C8-C9 -142°; C8-C9-C10-C11 134°; C9-C10-C11-C12 151°, 0.19
- 3: C1-C2-C3-C4 -91°; C6-C7-C8-C9 -41°; C8-C9-C10-C11 110°; C9-C10-C11-C12 153°, 0.97
- 4: C1-C2-C3-C4 86°; C6-C7-C8-C9 41°; C8-C9-C10-C11 134°; C9-C10-C11-C12 -83°, 1.18
- 5: C1-C2-C3-C4 86°; C6-C7-C8-C9 -47°; C8-C9-C10-C11 -123°; C9-C10-C11-C12 153°, 1.34

**CCc1cccc(/C=C\CC=O)c1**

- 1: C1-C2-C3-C4 91°; C6-C7-C8-C9 143°; C8-C9-C10-C11 103°; C9-C10-C11-O12 -118°, 0.00
- 2: C1-C2-C3-C4 87°; C6-C7-C8-C9 -38°; C8-C9-C10-C11 104°; C9-C10-C11-O12 -119°, 1.46
- 3: C1-C2-C3-C4 -104°; C6-C7-C8-C9 134°; C8-C9-C10-C11 104°; C9-C10-C11-O12 -11°, 1.76
- 4: C1-C2-C3-C4 -87°; C6-C7-C8-C9 48°; C8-C9-C10-C11 -105°; C9-C10-C11-O12 9°, 2.75

**CCc1cccc(/C=C/CCN)c1**

- 1: C1-C2-C3-C4 84°; C6-C7-C8-C9 166°; C8-C9-C10-C11 112°; C9-C10-C11-N12 -66°; C10-C11-N12-H28 60°, 0.00
- 2: C1-C2-C3-C4 -92°; C6-C7-C8-C9 167°; C8-C9-C10-C11 114°; C9-C10-C11-N12 -67°; C10-C11-N12-H28 177°, 0.10
- 3: C1-C2-C3-C4 81°; C6-C7-C8-C9 179°; C8-C9-C10-C11 -112°; C9-C10-C11-N12 67°; C10-C11-N12-H28 -60°, 0.16
- 4: C1-C2-C3-C4 82°; C6-C7-C8-C9 166°; C8-C9-C10-C11 -115°; C9-C10-C11-N12 -179°; C10-C11-N12-H28 -60°, 3.68
- 5: C1-C2-C3-C4 87°; C6-C7-C8-C9 -10°; C8-C9-C10-C11 -116°; C9-C10-C11-N12 -176°; C10-C11-N12-H28 178°, 3.87

**CCc1cccc(/C=C\CCN)c1**

- 1: C1-C2-C3-C4 -91°; C6-C7-C8-C9 141°; C8-C9-C10-C11 116°; C9-C10-C11-N12 -64°; C10-C11-N12-H28 -179°, 0.00
- 2: C1-C2-C3-C4 96°; C6-C7-C8-C9 40°; C8-C9-C10-C11 -115°; C9-C10-C11-N12 64°; C10-C11-N12-H28 -64°, 1.29
- 3: C1-C2-C3-C4 -106°; C6-C7-C8-C9 138°; C8-C9-C10-C11 108°; C9-C10-C11-N12 179°; C10-C11-N12-H28 -60°, 5.07
- 4: C1-C2-C3-C4 106°; C6-C7-C8-C9 -138°; C8-C9-C10-C11 -109°; C9-C10-C11-N12 -178°; C10-C11-N12-H28 -64°, 5.31
- 5: C1-C2-C3-C4 92°; C6-C7-C8-C9 144°; C8-C9-C10-C11 107°; C9-C10-C11-N12 -177°; C10-C11-N12-H28 -62°, 5.87

**CCc1cccc(/C=C/CCO)c1**

- 1: C1-C2-C3-C4 -85°; C6-C7-C8-C9 170°; C8-C9-C10-C11 107°; C9-C10-C11-O12 -64°; C10-C11-O12-H28 50°, 0.00
- 2: C1-C2-C3-C4 -96°; C6-C7-C8-C9 -11°; C8-C9-C10-C11 106°; C9-C10-C11-O12 -64°; C10-C11-O12-H28 51°, 0.07
- 3: C1-C2-C3-C4 86°; C6-C7-C8-C9 -11°; C8-C9-C10-C11 -104°; C9-C10-C11-O12 64°; C10-C11-O12-H28 -51°, 0.14
- 4: C1-C2-C3-C4 93°; C6-C7-C8-C9 -172°; C8-C9-C10-C11 108°; C9-C10-C11-O12 -64°; C10-C11-O12-H28 50°, 0.18
- 5: C1-C2-C3-C4 3°; C6-C7-C8-C9 -165°; C8-C9-C10-C11 105°; C9-C10-C11-O12 -64°; C10-C11-O12-H28 50°, 4.04